Computed positions (Å), relaxed molecules. Atoms in no particular order

atom x y z
H1 -1.066 -1.225 -1.459
C2 0.494 -0.299 -2.604
H3 0.960 -0.933 2.194
H4 -0.556 -2.391 0.919
C5 -0.538 -0.357 1.066
H6 1.701 1.149 0.766
C7 1.365 0.742 -0.177
O8 -2.317 0.504 2.469
C9 1.615 0.517 -2.548
C10 -1.585 0.734 1.283
C11 -0.190 -0.594 -1.431
H12 2.930 1.680 -1.322
H13 -2.293 0.719 0.460
N14 -1.210 -1.623 0.983
O15 0.309 -0.227 2.219
H16 -1.678 0.500 3.187
C17 2.057 1.043 -1.343
C18 0.241 -0.083 -0.205
H19 -1.798 -1.745 1.795
Cl20 2.472 0.890 -4.006
H21 0.163 -0.696 -3.552
H22 -1.077 1.700 1.306

Bonds of each atom but hydrogen, with their lengths:
C2: C9 1.388, C11 1.390, H21 1.080
C5: C10 1.528, N14 1.436, O15 1.437, C18 1.516
C7: H6 1.081, C17 1.389, C18 1.395
O8: C10 1.413, H16 0.961
C9: C2 1.388, C17 1.387, Cl20 1.732
C10: C5 1.528, O8 1.413, H13 1.086, H22 1.092
C11: H1 1.080, C2 1.390, C18 1.396
N14: H4 1.011, C5 1.436, H19 1.010
O15: H3 0.961, C5 1.437
C17: C7 1.389, C9 1.387, H12 1.081
C18: C5 1.516, C7 1.395, C11 1.396
Cl20: C9 1.732

Aromatic bonds: C2:C9, C2:C11, C7:C17, C7:C18, C9:C17, C11:C18

SMILES: N[C@](O)(CO)c1ccc(Cl)cc1

Atoms in the order of the SMILES: N14, C5, O15, C10, O8, C18, C7, C17, C9, Cl20, C2, C11

---

atom x y z
C1 4.064 2.307 -4.343
H2 1.151 -0.551 -1.583
H3 -0.117 1.803 -0.073
H4 -0.803 -3.495 1.419
C5 0.090 0.754 -0.269
H6 -1.640 1.356 1.645
C7 -1.870 -1.927 2.404
C8 -0.975 -2.429 1.452
H9 -3.707 -3.248 4.720
C10 -3.361 -2.373 4.182
C11 -2.109 -0.558 2.473
H12 1.199 2.549 -1.852
H13 -2.794 -0.144 3.196
C14 -0.333 -1.574 0.583
O15 1.930 3.358 -4.066
C16 0.898 0.464 -1.306
H17 4.116 1.487 -5.059
C18 1.460 1.519 -2.115
C19 -0.559 -0.188 0.632
H20 4.362 3.237 -4.816
C21 2.656 2.418 -3.836
H22 0.359 -1.984 -0.140
H23 -2.874 -1.687 4.875
N24 2.234 1.275 -3.107
O25 -2.450 -2.850 3.208
C26 -1.450 0.292 1.589
H27 4.735 2.059 -3.524
H28 -4.211 -1.875 3.712

Bonds of each atom but hydrogen, with their lengths:
C1: H17 1.090, H20 1.085, C21 1.501, H27 1.087
C5: H3 1.087, C16 1.346, C19 1.456
C7: C8 1.400, C11 1.391, O25 1.355
C8: H4 1.080, C7 1.400, C14 1.378
C10: H9 1.084, H23 1.090, O25 1.416, H28 1.092
C11: C7 1.391, H13 1.079, C26 1.392
C14: C8 1.378, C19 1.405, H22 1.082
O15: C21 1.210
C16: H2 1.082, C5 1.346, C18 1.443
C18: H12 1.095, C16 1.443, N24 1.282
C19: C5 1.456, C14 1.405, C26 1.393
C21: C1 1.501, O15 1.210, N24 1.420
N24: C18 1.282, C21 1.420
O25: C7 1.355, C10 1.416
C26: H6 1.082, C11 1.392, C19 1.393

Double bonds: C5=C16, O15=C21, C18=N24
Aromatic bonds: C7:C8, C7:C11, C8:C14, C11:C26, C14:C19, C19:C26

SMILES: COc1ccc(/C=C/C=N/C(C)=O)cc1

Atoms in the order of the SMILES: C10, O25, C7, C8, C14, C19, C5, C16, C18, N24, C21, C1, O15, C26, C11

---

atom x y z
C1 -1.328 -0.471 1.113
H2 -2.236 -1.060 1.231
H3 2.353 0.758 0.799
Cl4 0.340 2.187 0.652
C5 0.072 0.849 -0.533
H6 0.007 1.347 -1.499
O7 2.433 0.017 0.193
H8 -2.083 0.864 -0.354
H9 -1.382 -0.615 -1.019
H10 2.026 -1.700 -1.461
F11 -0.244 -1.330 1.281
H12 -1.271 0.278 1.900
C13 -1.257 0.156 -0.257
B14 1.321 -0.139 -0.562
O15 1.249 -1.139 -1.479

Bonds of each atom but hydrogen, with their lengths:
C1: H2 1.089, F11 1.393, H12 1.088, C13 1.508
Cl4: C5 1.807
C5: Cl4 1.807, H6 1.089, C13 1.524, B14 1.593
O7: H3 0.961, B14 1.353
F11: C1 1.393
C13: C1 1.508, C5 1.524, H8 1.092, H9 1.091
B14: C5 1.593, O7 1.353, O15 1.359
O15: H10 0.959, B14 1.359

SMILES: OB(O)[C@H](Cl)CCF

Atoms in the order of the SMILES: O15, B14, O7, C5, Cl4, C13, C1, F11